## Heats of reaction (calculated, gas phase, 298.15 K, ±3 kJ/mol)

reaction	ΔH (kJ/mol)	Gibbs energy of reaction (kJ/mol)
C#CCC(C=O)=CC=C + bromine, BrBr → C#CCC(Br)(C=O)C(Br)C=C	-76	-28
C#CCC(C=O)=CC=C + ethylene, C=C → C#CCC1(C=O)C=CCCC1	-152	-93
C#CCC(C=O)=CC=C + chlorine, ClCl → C#CC(Cl)C(C=O)=CC=C + hydrogen chloride, Cl	-104	-101
C#CCC(C=O)=CC=C + hydrogen bromide, Br → C#CCC(Br)(C=O)CC=C	-35	9
C#CCC(C=O)=CC=C + water, O → C#CCC(C=O)C(O)C=C	-8	38
C#CCC(C=O)=CC=C + water, O → C#CCC(=CC=C)C(O)O	-11	37
C#CCC(C=O)=CC=C + water, O → C#CCC(O)(C=O)CC=C	-26	21
C#CCC(C=O)=CC=C + hydroxylamine, NO → C#CCC(C=NO)=CC=C + water, O	-52	-46